# Computed bonds broken and formed (gas phase, 298.15 K, bond dissociation enthalpies in kJ/mol, machine-learned potential, ±2 kJ/mol)

C=CC1CCN(Cc2ccccc2)C1 + ClCl → Cl + C=CC1CN(Cc2ccccc2)CC1Cl; broken H-C in C=CC1CCN(Cc2ccccc2)C1 409, Cl-Cl in ClCl 242; formed H-Cl in Cl 431, C-Cl in C=CC1CN(Cc2ccccc2)CC1Cl 346; ΔH 651 - 777 = -126 kJ/mol

C=CC1CCN(Cl)C1 + Cl → C=CCl + ClN1CCCC1; broken C-C in C=CC1CCN(Cl)C1 412, Cl-H in Cl 431; formed C-Cl in C=CCl 396, C-H in ClN1CCCC1 410; ΔH 843 - 806 = 37 kJ/mol